## Conformers (computed, isolated molecules, atoms numbered as in the SMILES, hydrogens last, ±0.1 kcal/mol)

### COC(=O)/C(=N/c1nn[nH]n1)c1ncsn1

conformer: shape, ΔE (kcal/mol)
1: C1-O2-C3-O4 1°; O2-C3-C5-N6 34°; C5-N6-C7-N8 46°; C3-C5-C12-N13 -129°, 0.00
2: C1-O2-C3-O4 1°; O2-C3-C5-N6 28°; C5-N6-C7-N8 45°; C3-C5-C12-N13 56°, 0.07
3: C1-O2-C3-O4 -1°; O2-C3-C5-N6 143°; C5-N6-C7-N8 -45°; C3-C5-C12-N13 133°, 0.69
4: C1-O2-C3-O4 -1°; O2-C3-C5-N6 -28°; C5-N6-C7-N8 137°; C3-C5-C12-N13 -57°, 1.16

### COC(=O)C(=O)[C@@H](CO)c1c(S(N)(=O)=O)nnc(Cl)c1C=O

1: C1-O2-C3-O4 0°; O2-C3-C5-O6 -9°; C3-C5-C7-C8 -159°; C5-C7-C8-O9 175°; C7-C8-O9-H29 58°; hydrogen bond O9-H···O14 2.06 Å, 0.00
2: C1-O2-C3-O4 1°; O2-C3-C5-O6 -4°; C3-C5-C7-C8 -162°; C5-C7-C8-O9 -64°; C7-C8-O9-H29 62°; hydrogen bond O9-H···O6 2.05 Å, 1.70
3: C1-O2-C3-O4 -1°; O2-C3-C5-O6 36°; C3-C5-C7-C8 37°; C5-C7-C8-O9 99°; C7-C8-O9-H29 -78°; hydrogen bond O9-H···O15 2.03 Å; hydrogen bond N13-H···O6 2.17 Å, 3.66
4: C1-O2-C3-O4 1°; O2-C3-C5-O6 13°; C3-C5-C7-C8 48°; C5-C7-C8-O9 143°; C7-C8-O9-H29 168°, 4.69

### COC(=O)C(=O)[C@@H]1CC[C@@H](P(C)C)C[C@H]1N(C)c1ccncn1

1: C1-O2-C3-O4 -1°; O2-C3-C5-O6 38°; C3-C5-C7-C8 -163°; C9-C10-P11-C12 -177°; C14-C15-N16-C17 52°; C5 on C7 equatorial; P11 on C10 equatorial; N16 on C15 equatorial, 0.00
2: C1-O2-C3-O4 1°; O2-C3-C5-O6 -52°; C3-C5-C7-C8 74°; C9-C10-P11-C12 46°; C14-C15-N16-C17 67°; C5 on C7 equatorial; P11 on C10 equatorial; N16 on C15 equatorial, 0.63
3: C1-O2-C3-O4 0°; O2-C3-C5-O6 13°; C3-C5-C7-C8 -82°; C9-C10-P11-C12 -171°; C14-C15-N16-C17 -113°; C5 on C7 equatorial; P11 on C10 equatorial; N16 on C15 equatorial, 1.14
4: C1-O2-C3-O4 2°; O2-C3-C5-O6 -39°; C3-C5-C7-C8 86°; C9-C10-P11-C12 49°; C14-C15-N16-C17 61°; C5 on C7 equatorial; P11 on C10 equatorial; N16 on C15 equatorial, 1.56
5: C1-O2-C3-O4 0°; O2-C3-C5-O6 2°; C3-C5-C7-C8 -80°; C9-C10-P11-C12 179°; C14-C15-N16-C17 -116°; C5 on C7 equatorial; P11 on C10 equatorial; N16 on C15 equatorial, 1.62

### COC(=O)C(=O)[C@@H]1CC[C@H](P(C)C)C[C@H]1N(C)c1ccncn1

1: C1-O2-C3-O4 -3°; O2-C3-C5-O6 40°; C3-C5-C7-C8 -157°; C9-C10-P11-C12 66°; C14-C15-N16-C17 -110°; C5 on C7 equatorial; P11 on C10 axial; N16 on C15 equatorial, 0.00
2: C1-O2-C3-O4 -1°; O2-C3-C5-O6 48°; C3-C5-C7-C8 -139°; C9-C10-P11-C12 159°; C14-C15-N16-C17 -115°; C5 on C7 equatorial; P11 on C10 axial; N16 on C15 equatorial, 0.94
3: C1-O2-C3-O4 -1°; O2-C3-C5-O6 -38°; C3-C5-C7-C8 87°; C9-C10-P11-C12 157°; C14-C15-N16-C17 -99°; C5 on C7 equatorial; P11 on C10 axial; N16 on C15 equatorial, 1.75
4: C1-O2-C3-O4 -3°; O2-C3-C5-O6 45°; C3-C5-C7-C8 -161°; C9-C10-P11-C12 -83°; C14-C15-N16-C17 62°, 1.85
5: C1-O2-C3-O4 3°; O2-C3-C5-O6 -36°; C3-C5-C7-C8 70°; C9-C10-P11-C12 -59°; C14-C15-N16-C17 54°, 3.62